Enthalpies of isomers, calculated (gas phase, 298.15 K):

C20H28N4 (±0.3 kcal/mol)

isomer: enthalpy above the lowest of these (kcal/mol)
CC(C)/C(=C/c1nnc(N)c2cccc([C@H](C)N)c12)C1CCCC1: 0.4
CC(C)/C(=C\c1nnc(N)c2cccc([C@H](C)N)c12)C1CCCC1: 0.0

C11H11ClN2O2 (±0.3 kcal/mol)

NC[C@H]1C(=O)NC(=O)[C@H]1c1ccc(Cl)cc1: 2.1
NC[C@H]1C(=O)NC(=O)[C@@H]1c1ccc(Cl)cc1: 0.0

C5H10S (±0.16 kcal/mol)

CC/C=C\SC: 0.0
CC/C=C/SC: 0.3

C8H14ClN3O2 (±0.6 kcal/mol)

C[C@]1(C(N)=O)C[C@@H](/C=N/O)[C@]1(Cl)CN: 10.3
N[C@H]1CNC[C@@H]1OC(=O)[C@]1(N)C[C@H]1Cl: 0.0

C10H13N5OSi (±0.7 kcal/mol)

C[Si](C)(C)c1cccc(/C=N/c2nnon2)n1: 20.3
C[Si](C)(C)c1ccnc(Oc2ccnnn2)n1: 0.0

C13H14FNO2 (±0.3 kcal/mol)

C=C[C@H](CC(=O)O)N/C=C/c1ccc(F)cc1: 0.3
C=C[C@H](CC(=O)O)N/C=C\c1ccc(F)cc1: 0.0

C17H28NO4PS (±0.3 kcal/mol)

C[C@H]1CCC[C@@H](P(C)C)[C@@H](COc2cccnc2S(C)(=O)=O)OC1: 4.0
C[C@H]1CCC[C@@H](P(C)C)[C@H](COc2cccnc2S(C)(=O)=O)OC1: 1.9
C[C@H]1CCC[C@H](P(C)C)[C@H](COc2cccnc2S(C)(=O)=O)OC1: 4.2
C[C@H]1CCC[C@H](P(C)C)[C@@H](COc2cccnc2S(C)(=O)=O)OC1: 0.0

C13H21N7O4 (±0.3 kcal/mol)

CN1C[C@H](CN)[C@H]2O[C@@H](Oc3nc[nH]c3N(C(N)=O)C(N)=O)C[C@@H]21: 10.9
CN1C[C@H](CN)[C@@H]2O[C@H](Oc3nc[nH]c3N(C(N)=O)C(N)=O)C[C@@H]21: 2.6
CN1C[C@H](CN)[C@H]2O[C@@H](Oc3nc[nH]c3N(C(N)=O)C(N)=O)C[C@H]21: 0.0